# Computed conformers of CC[C@H](O)/C=C/C(=O)NC(C)=O (isolated molecules, atoms numbered as in the SMILES, hydrogens last, machine-learned potential, ±0.4 kJ/mol)

conformer	shape	relative energy (kJ/mol)
1	C1-C2-C3-O4 -63°; C2-C3-O4-H19 60°; C2-C3-C5-C6 121°; C5-C6-C7-O8 -1°; C6-C7-N9-C10 180°	0.0
2	C1-C2-C3-O4 60°; C2-C3-O4-H19 169°; C2-C3-C5-C6 114°; C5-C6-C7-O8 0°; C6-C7-N9-C10 -180°	1.4
3	C1-C2-C3-O4 -62°; C2-C3-O4-H19 176°; C2-C3-C5-C6 -117°; C5-C6-C7-O8 -157°; C6-C7-N9-C10 -175°	7.1
4	C1-C2-C3-O4 -174°; C2-C3-O4-H19 178°; C2-C3-C5-C6 -116°; C5-C6-C7-O8 -155°; C6-C7-N9-C10 -177°	7.3
5	C1-C2-C3-O4 -60°; C2-C3-O4-H19 -59°; C2-C3-C5-C6 -116°; C5-C6-C7-O8 -2°; C6-C7-N9-C10 -180°	7.9